# Calculated conformers (isolated molecules, atoms numbered as in the SMILES, hydrogens last, machine-learned potential, ±0.1 kcal/mol)

## CC(C)(C)N(C(=O)Nc1c[nH]nn1)[C@H]1CC[C@H](/C=N/O)CCN1

{"conformer": "1", "shape": "C1-C2-N5-C6 -163°; C2-N5-C6-O7 -17°; N5-C6-N8-C9 174°; C6-N8-C9-C10 8°; C2-N5-C14-C15 -83°; hydrogen bond N8-H···N19 2.13 Å; hydrogen bond O20-H···N13 1.88 Å", "delta_e_kcal_per_mol": 0.00}
{"conformer": "2", "shape": "C1-C2-N5-C6 -46°; C2-N5-C6-O7 -14°; N5-C6-N8-C9 165°; C6-N8-C9-C10 16°; C2-N5-C14-C15 106°; hydrogen bond N8-H···N23 1.99 Å", "delta_e_kcal_per_mol": 0.49}
{"conformer": "3", "shape": "C1-C2-N5-C6 -53°; C2-N5-C6-O7 -9°; N5-C6-N8-C9 167°; C6-N8-C9-C10 12°; C2-N5-C14-C15 106°; hydrogen bond N8-H···N23 1.95 Å", "delta_e_kcal_per_mol": 2.91}
{"conformer": "4", "shape": "C1-C2-N5-C6 -164°; C2-N5-C6-O7 -19°; N5-C6-N8-C9 178°; C6-N8-C9-C10 -4°; C2-N5-C14-C15 -80°", "delta_e_kcal_per_mol": 7.26}
{"conformer": "5", "shape": "C1-C2-N5-C6 -155°; C2-N5-C6-O7 157°; N5-C6-N8-C9 171°; C6-N8-C9-C10 7°; C2-N5-C14-C15 -78°", "delta_e_kcal_per_mol": 8.10}

## CC(C)(C)N(C(=O)Nc1c[nH]nn1)[C@H]1CC[C@@H](/C=N\O)CCN1

{"conformer": "1", "shape": "C1-C2-N5-C6 -50°; C2-N5-C6-O7 -11°; N5-C6-N8-C9 168°; C6-N8-C9-C10 9°; C2-N5-C14-C15 108°; hydrogen bond N8-H···N23 1.99 Å", "delta_e_kcal_per_mol": 0.00}
{"conformer": "2", "shape": "C1-C2-N5-C6 -75°; C2-N5-C6-O7 13°; N5-C6-N8-C9 -164°; C6-N8-C9-C10 -14°; C2-N5-C14-C15 114°", "delta_e_kcal_per_mol": 1.76}
{"conformer": "3", "shape": "C1-C2-N5-C6 31°; C2-N5-C6-O7 38°; N5-C6-N8-C9 -176°; C6-N8-C9-C10 1°; C2-N5-C14-C15 -53°; hydrogen bond N8-H···N23 2.25 Å", "delta_e_kcal_per_mol": 5.12}
{"conformer": "4", "shape": "C1-C2-N5-C6 -39°; C2-N5-C6-O7 157°; N5-C6-N8-C9 173°; C6-N8-C9-C10 3°; C2-N5-C14-C15 -78°", "delta_e_kcal_per_mol": 5.18}
{"conformer": "5", "shape": "C1-C2-N5-C6 163°; C2-N5-C6-O7 -130°; N5-C6-N8-C9 -174°; C6-N8-C9-C10 -3°; C2-N5-C14-C15 -66°", "delta_e_kcal_per_mol": 5.55}

## CC(C)(C)N(C(=O)Nc1nc2ccccc2s1)c1ccncn1

{"conformer": "1", "shape": "C1-C2-N5-C6 72°; C2-N5-C6-O7 -18°; N5-C6-N8-C9 174°; C6-N8-C9-N10 180°; C2-N5-C18-C19 52°; hydrogen bond N8-H···N23 1.97 Å", "delta_e_kcal_per_mol": 0.00}
{"conformer": "2", "shape": "C1-C2-N5-C6 -62°; C2-N5-C6-O7 8°; N5-C6-N8-C9 -180°; C6-N8-C9-N10 180°; C2-N5-C18-C19 -108°", "delta_e_kcal_per_mol": 0.69}
{"conformer": "3", "shape": "C1-C2-N5-C6 -57°; C2-N5-C6-O7 -6°; N5-C6-N8-C9 176°; C6-N8-C9-N10 180°; C2-N5-C18-C19 92°", "delta_e_kcal_per_mol": 0.79}
{"conformer": "4", "shape": "C1-C2-N5-C6 -137°; C2-N5-C6-O7 -63°; N5-C6-N8-C9 175°; C6-N8-C9-N10 -177°; C2-N5-C18-C19 162°", "delta_e_kcal_per_mol": 2.36}
{"conformer": "5", "shape": "C1-C2-N5-C6 -29°; C2-N5-C6-O7 -70°; N5-C6-N8-C9 180°; C6-N8-C9-N10 -180°; C2-N5-C18-C19 166°", "delta_e_kcal_per_mol": 2.38}

## CC(C)(C)N(C(=O)c1cccc2ccncc12)c1ccccc1

{"conformer": "1", "shape": "C1-C2-N5-C6 -64°; C2-N5-C6-O7 -1°; N5-C6-C8-C9 -114°; C2-N5-C18-C19 -92°", "delta_e_kcal_per_mol": 0.00}
{"conformer": "2", "shape": "C1-C2-N5-C6 179°; C2-N5-C6-O7 1°; N5-C6-C8-C9 -103°; C2-N5-C18-C19 -93°", "delta_e_kcal_per_mol": 0.05}
{"conformer": "3", "shape": "C1-C2-N5-C6 -59°; C2-N5-C6-O7 2°; N5-C6-C8-C9 -64°; C2-N5-C18-C19 -87°", "delta_e_kcal_per_mol": 0.09}
{"conformer": "4", "shape": "C1-C2-N5-C6 -60°; C2-N5-C6-O7 2°; N5-C6-C8-C9 -90°; C2-N5-C18-C19 -94°", "delta_e_kcal_per_mol": 0.14}

## CC(C)(C)N(C(=O)c1nnno1)c1cnccc1F

{"conformer": "1", "shape": "C1-C2-N5-C6 -62°; C2-N5-C6-O7 2°; N5-C6-C8-N9 63°; C2-N5-C13-C14 -99°", "delta_e_kcal_per_mol": 0.00}
{"conformer": "2", "shape": "C1-C2-N5-C6 -59°; C2-N5-C6-O7 -1°; N5-C6-C8-N9 101°; C2-N5-C13-C14 98°", "delta_e_kcal_per_mol": 0.45}
{"conformer": "3", "shape": "C1-C2-N5-C6 -87°; C2-N5-C6-O7 -180°; N5-C6-C8-N9 -112°; C2-N5-C13-C14 -85°", "delta_e_kcal_per_mol": 5.41}

## CC(C)(C)N(C(=O)c1nnno1)c1cncnn1

{"conformer": "1", "shape": "C1-C2-N5-C6 -60°; C2-N5-C6-O7 4°; N5-C6-C8-N9 -37°; C2-N5-C13-C14 -86°", "delta_e_kcal_per_mol": 0.00}
{"conformer": "2", "shape": "C1-C2-N5-C6 -62°; C2-N5-C6-O7 -6°; N5-C6-C8-N9 -141°; C2-N5-C13-C14 85°", "delta_e_kcal_per_mol": 2.39}
{"conformer": "3", "shape": "C1-C2-N5-C6 -81°; C2-N5-C6-O7 174°; N5-C6-C8-N9 -106°; C2-N5-C13-C14 122°", "delta_e_kcal_per_mol": 4.57}